Calculated bond lengths and angles (gas phase, atoms numbered as in the SMILES, hydrogens last)

**COc1cccc(CCO)c1CNc1cncnn1**

| bond | length (Å) |
| --- | --- |
| C1-O2 | 1.416 |
| O2-C3 | 1.370 |
| C3:C4 | 1.386 |
| C4:C5 | 1.394 |
| C5:C6 | 1.381 |
| C6:C7 | 1.403 |
| C7-C8 | 1.505 |
| C8-C9 | 1.535 |
| C9-O10 | 1.411 |
| C7:C11 | 1.398 |
| C11-C12 | 1.511 |
| C12-N13 | 1.460 |
| N13-C14 | 1.360 |
| C14:C15 | 1.419 |
| C15:N16 | 1.307 |
| N16:C17 | 1.353 |
| C17:N18 | 1.315 |
| N18:N19 | 1.341 |
| C11:C3 | 1.407 |
| N19:C14 | 1.328 |
| C1-H20 | 1.091 |
| C1-H21 | 1.085 |
| C1-H22 | 1.091 |
| C4-H23 | 1.078 |
| C5-H24 | 1.081 |
| C6-H25 | 1.082 |
| C8-H26 | 1.091 |
| C8-H27 | 1.085 |
| C9-H28 | 1.093 |
| C9-H29 | 1.090 |
| O10-H30 | 0.965 |
| C12-H31 | 1.083 |
| C12-H32 | 1.088 |
| N13-H33 | 1.007 |
| C15-H34 | 1.085 |
| C17-H35 | 1.079 |

| angle | value (degrees) |
| --- | --- |
| C1-O2-C3 | 117.0 |
| O2-C3-C4 | 123.4 |
| O2-C3-C11 | 114.8 |
| C4-C3-C11 | 121.8 |
| C3-C4-C5 | 118.6 |
| C4-C5-C6 | 120.5 |
| C5-C6-C7 | 121.2 |
| C6-C7-C8 | 117.6 |
| C6-C7-C11 | 118.9 |
| C8-C7-C11 | 123.4 |
| C7-C8-C9 | 110.1 |
| C8-C9-O10 | 112.4 |
| C7-C11-C12 | 124.5 |
| C7-C11-C3 | 119.0 |

**COc1cccc(CCc2nc(CO)n(Cc3nnno3)n2)c1**

| bond | length (Å) |
| --- | --- |
| C1-O2 | 1.423 |
| O2-C3 | 1.371 |
| C3:C4 | 1.390 |
| C4:C5 | 1.395 |
| C5:C6 | 1.387 |
| C6:C7 | 1.397 |
| C7-C8 | 1.506 |
| C8-C9 | 1.548 |
| C9-C10 | 1.488 |
| C10:N11 | 1.365 |
| N11:C12 | 1.319 |
| C12-C13 | 1.495 |
| C13-O14 | 1.414 |
| C12:N15 | 1.349 |
| N15-C16 | 1.444 |
| C16-C17 | 1.493 |
| C17:N18 | 1.296 |
| N18:N19 | 1.378 |
| N19:N20 | 1.249 |
| N20:O21 | 1.416 |
| N15:N22 | 1.356 |
| C7:C23 | 1.390 |
| C23:C3 | 1.392 |
| N22:C10 | 1.322 |
| O21:C17 | 1.323 |
| C1-H24 | 1.090 |
| C1-H25 | 1.089 |
| C1-H26 | 1.085 |
| C4-H27 | 1.079 |
| C5-H28 | 1.081 |
| C6-H29 | 1.082 |
| C8-H30 | 1.090 |
| C8-H31 | 1.089 |
| C9-H32 | 1.089 |
| C9-H33 | 1.089 |
| C13-H34 | 1.090 |
| C13-H35 | 1.090 |
| O14-H36 | 0.969 |
| C16-H37 | 1.086 |
| C16-H38 | 1.088 |
| C23-H39 | 1.081 |

| angle | value (degrees) |
| --- | --- |
| C1-O2-C3 | 116.8 |
| O2-C3-C4 | 124.4 |
| O2-C3-C23 | 115.2 |
| C4-C3-C23 | 120.3 |
| C3-C4-C5 | 118.6 |
| C4-C5-C6 | 121.2 |
| C5-C6-C7 | 120.0 |
| C6-C7-C8 | 121.6 |
| C6-C7-C23 | 118.8 |
| C8-C7-C23 | 119.3 |
| C7-C8-C9 | 111.1 |
| C8-C9-C10 | 109.4 |
| C9-C10-N11 | 122.9 |
| C9-C10-N22 | 121.8 |

**COc1cccc(CN(B(O)O)c2ccccn2)c1**

| bond | length (Å) |
| --- | --- |
| C1-O2 | 1.415 |
| O2-C3 | 1.359 |
| C3:C4 | 1.397 |
| C4:C5 | 1.384 |
| C5:C6 | 1.394 |
| C6:C7 | 1.388 |
| C7-C8 | 1.514 |
| C8-N9 | 1.458 |
| N9-B10 | 1.455 |
| B10-O11 | 1.371 |
| B10-O12 | 1.352 |
| N9-C13 | 1.390 |
| C13:C14 | 1.407 |
| C14:C15 | 1.382 |
| C15:C16 | 1.392 |
| C16:C17 | 1.382 |
| C17:N18 | 1.336 |
| C7:C19 | 1.395 |
| C19:C3 | 1.391 |
| N18:C13 | 1.341 |
| C1-H20 | 1.091 |
| C1-H21 | 1.085 |
| C1-H22 | 1.091 |
| C4-H23 | 1.080 |
| C5-H24 | 1.081 |
| C6-H25 | 1.082 |
| C8-H26 | 1.087 |
| C8-H27 | 1.092 |
| O11-H28 | 0.958 |
| O12-H29 | 0.979 |
| C14-H30 | 1.077 |
| C15-H31 | 1.081 |
| C16-H32 | 1.079 |
| C17-H33 | 1.082 |
| C19-H34 | 1.079 |

| angle | value (degrees) |
| --- | --- |
| C1-O2-C3 | 116.9 |
| O2-C3-C4 | 115.7 |
| O2-C3-C19 | 124.0 |
| C4-C3-C19 | 120.2 |
| C3-C4-C5 | 119.5 |
| C4-C5-C6 | 120.5 |
| C5-C6-C7 | 119.9 |
| C6-C7-C8 | 119.7 |
| C6-C7-C19 | 120.0 |
| C8-C7-C19 | 120.3 |
| C7-C8-N9 | 114.7 |
| C8-N9-B10 | 118.8 |
| C8-N9-C13 | 117.4 |
| B10-N9-C13 | 123.8 |

**COc1cccc(CN[C@H]2CC[C@H](C(F)(F)F)N[C@]2(N)C#N)c1**

| bond | length (Å) |
| --- | --- |
| C1-O2 | 1.418 |
| O2-C3 | 1.356 |
| C3:C4 | 1.396 |
| C4:C5 | 1.385 |
| C5:C6 | 1.393 |
| C6:C7 | 1.390 |
| C7-C8 | 1.509 |
| C8-N9 | 1.473 |
| N9-C10 | 1.457 |
| C10-C11 | 1.524 |
| C11-C12 | 1.521 |
| C12-C13 | 1.519 |
| C13-C14 | 1.513 |
| C14-F15 | 1.337 |
| C14-F16 | 1.332 |
| C14-F17 | 1.343 |
| C13-N18 | 1.456 |
| N18-C19 | 1.457 |
| C19-N20 | 1.451 |
| C19-C21 | 1.487 |
| C21#N22 | 1.157 |
| C7:C23 | 1.397 |
| C23:C3 | 1.393 |
| C19-C10 | 1.551 |
| C1-H24 | 1.091 |
| C1-H25 | 1.084 |
| C1-H26 | 1.091 |
| C4-H27 | 1.080 |
| C5-H28 | 1.081 |
| C6-H29 | 1.083 |
| C8-H30 | 1.088 |
| C8-H31 | 1.090 |
| N9-H32 | 1.012 |
| C10-H33 | 1.095 |
| C11-H34 | 1.092 |
| C11-H35 | 1.091 |
| C12-H36 | 1.091 |
| C12-H37 | 1.089 |
| C13-H38 | 1.096 |
| N18-H39 | 1.013 |
| N20-H40 | 1.015 |
| N20-H41 | 1.011 |
| C23-H42 | 1.080 |

| angle | value (degrees) |
| --- | --- |
| C1-O2-C3 | 116.9 |
| O2-C3-C4 | 116.0 |
| O2-C3-C23 | 124.0 |
| C4-C3-C23 | 120.0 |
| C3-C4-C5 | 119.7 |
| C4-C5-C6 | 120.6 |
| C5-C6-C7 | 119.9 |
| C6-C7-C8 | 120.5 |
| C6-C7-C23 | 119.8 |
| C8-C7-C23 | 119.6 |
| C7-C8-N9 | 114.4 |
| C8-N9-C10 | 116.7 |
| N9-C10-C11 | 109.0 |
| N9-C10-C19 | 110.6 |

**COc1cccc(CN[C@H]2CC[C@H](C(F)(F)F)N[C@@]2(N)C#N)c1**

| bond | length (Å) |
| --- | --- |
| C1-O2 | 1.420 |
| O2-C3 | 1.355 |
| C3:C4 | 1.397 |
| C4:C5 | 1.384 |
| C5:C6 | 1.394 |
| C6:C7 | 1.389 |
| C7-C8 | 1.515 |
| C8-N9 | 1.459 |
| N9-C10 | 1.451 |
| C10-C11 | 1.526 |
| C11-C12 | 1.523 |
| C12-C13 | 1.525 |
| C13-C14 | 1.514 |
| C14-F15 | 1.329 |
| C14-F16 | 1.343 |
| C14-F17 | 1.338 |
| C13-N18 | 1.454 |
| N18-C19 | 1.458 |
| C19-N20 | 1.445 |
| C19-C21 | 1.492 |
| C21#N22 | 1.157 |
| C7:C23 | 1.397 |
| C23:C3 | 1.393 |
| C19-C10 | 1.549 |
| C1-H24 | 1.090 |
| C1-H25 | 1.085 |
| C1-H26 | 1.091 |
| C4-H27 | 1.080 |
| C5-H28 | 1.081 |
| C6-H29 | 1.082 |
| C8-H30 | 1.092 |
| C8-H31 | 1.095 |
| N9-H32 | 1.007 |
| C10-H33 | 1.100 |
| C11-H34 | 1.094 |
| C11-H35 | 1.091 |
| C12-H36 | 1.093 |
| C12-H37 | 1.089 |
| C13-H38 | 1.093 |
| N18-H39 | 1.015 |
| N20-H40 | 1.013 |
| N20-H41 | 1.013 |
| C23-H42 | 1.079 |

| angle | value (degrees) |
| --- | --- |
| C1-O2-C3 | 117.0 |
| O2-C3-C4 | 115.8 |
| O2-C3-C23 | 124.1 |
| C4-C3-C23 | 120.1 |
| C3-C4-C5 | 119.7 |
| C4-C5-C6 | 120.6 |
| C5-C6-C7 | 119.7 |
| C6-C7-C8 | 119.8 |
| C6-C7-C23 | 120.1 |
| C8-C7-C23 | 120.1 |
| C7-C8-N9 | 114.2 |
| C8-N9-C10 | 118.2 |
| N9-C10-C11 | 108.7 |
| N9-C10-C19 | 112.8 |

**COc1cccc(CN[C@H]2CC[C@@H](C(F)(F)F)N[C@@]2(N)C#N)c1**

| bond | length (Å) |
| --- | --- |
| C1-O2 | 1.415 |
| O2-C3 | 1.358 |
| C3:C4 | 1.390 |
| C4:C5 | 1.397 |
| C5:C6 | 1.384 |
| C6:C7 | 1.400 |
| C7-C8 | 1.510 |
| C8-N9 | 1.468 |
| N9-C10 | 1.461 |
| C10-C11 | 1.526 |
| C11-C12 | 1.528 |
| C12-C13 | 1.526 |
| C13-C14 | 1.513 |
| C14-F15 | 1.339 |
| C14-F16 | 1.331 |
| C14-F17 | 1.343 |
| C13-N18 | 1.461 |
| N18-C19 | 1.458 |
| C19-N20 | 1.450 |
| C19-C21 | 1.487 |
| C21#N22 | 1.157 |
| C7:C23 | 1.386 |
| C23:C3 | 1.399 |
| C19-C10 | 1.550 |
| C1-H24 | 1.091 |
| C1-H25 | 1.084 |
| C1-H26 | 1.091 |
| C4-H27 | 1.079 |
| C5-H28 | 1.081 |
| C6-H29 | 1.083 |
| C8-H30 | 1.090 |
| C8-H31 | 1.089 |
| N9-H32 | 1.011 |
| C10-H33 | 1.096 |
| C11-H34 | 1.090 |
| C11-H35 | 1.091 |
| C12-H36 | 1.089 |
| C12-H37 | 1.093 |
| C13-H38 | 1.090 |
| N18-H39 | 1.016 |
| N20-H40 | 1.012 |
| N20-H41 | 1.012 |
| C23-H42 | 1.083 |

| angle | value (degrees) |
| --- | --- |
| C1-O2-C3 | 116.9 |
| O2-C3-C4 | 124.5 |
| O2-C3-C23 | 115.5 |
| C4-C3-C23 | 120.0 |
| C3-C4-C5 | 119.0 |
| C4-C5-C6 | 121.0 |
| C5-C6-C7 | 120.0 |
| C6-C7-C8 | 120.1 |
| C6-C7-C23 | 119.2 |
| C8-C7-C23 | 120.7 |
| C7-C8-N9 | 113.9 |
| C8-N9-C10 | 115.0 |
| N9-C10-C11 | 111.3 |
| N9-C10-C19 | 108.4 |